Distorted molecules: calculated forces (kcal/mol/Å, ±0.2) and positions (Å); atoms in the order of the SMILES, hydrogens last

# CC(=O)O[C@H]1C[C@H]1/C=C\C(=O)O

Energy above the relaxed shape: 119.4 kcal/mol

atom Fx Fy Fz x y z
C1 83.2 116.4 -190.5 2.378 2.085 -1.357
C2 -228.9 184.3 135.0 2.177 1.180 -0.460
O3 208.9 -472.3 10.9 2.384 0.169 -0.243
O4 -53.3 116.5 4.8 1.116 1.464 0.482
C5 28.1 35.8 7.2 0.681 0.488 1.379
C6 71.6 -68.8 44.9 -0.647 0.833 2.050
C7 -69.9 86.2 -106.2 -0.454 -0.355 1.113
C8 78.0 89.3 81.3 -1.189 -0.226 -0.303
C9 19.7 -53.3 86.9 -1.758 -1.154 -1.003
C10 14.8 70.3 -36.0 -1.912 -2.545 -0.559
O11 20.6 -38.1 78.4 -1.512 -2.962 0.457
O12 -25.6 39.3 -72.8 -2.455 -3.274 -1.476
H13 -9.8 -10.4 -3.7 1.518 2.508 -1.848
H14 24.0 43.6 22.3 2.815 2.912 -0.916
H15 -37.3 17.2 23.5 3.176 1.689 -2.105
H16 0.6 -0.3 2.2 1.466 0.071 1.991
H17 -34.9 60.6 -27.3 -1.097 1.681 1.759
H18 -14.3 -1.9 -21.4 -0.565 0.667 3.144
H19 -1.6 -105.2 45.1 -0.548 -1.235 1.518
H20 -10.2 -51.0 14.4 -1.063 0.861 -0.718
H21 -54.3 27.5 -128.0 -2.071 -0.840 -1.854
H22 -9.3 -85.8 29.1 -2.540 -4.098 -1.117

Bond to hydrogen, length, relaxed length, force on H away from its neighbour:
C1–H13 1.077 1.088 5.4
C1–H14 1.034 1.088 54.5
C1–H15 1.163 1.084 -46.6
C5–H16 1.079 1.079 1.8
C6–H17 1.003 1.079 74.8
C6–H18 1.110 1.079 -21.9
C7–H19 0.973 1.077 114.0
C8–H20 1.170 1.084 -53.6
C9–H21 0.960 1.079 140.2
O12–H22 0.903 0.964 90.8

# NC(=O)[C@H]1C=C(Cl)C1

Energy above the relaxed shape: 134.4 kcal/mol

atom Fx Fy Fz x y z
N1 -135.9 -159.8 76.3 0.436 -1.120 1.525
C2 149.3 179.9 36.5 1.063 -0.241 0.942
O3 -46.8 -26.1 -72.3 2.001 0.334 1.662
C4 29.7 -27.6 -2.1 0.629 0.369 -0.381
C5 -218.5 612.3 275.4 -0.051 -0.617 -1.417
C6 58.4 0.1 -95.4 -1.264 0.052 -1.008
Cl7 11.1 -0.4 21.9 -2.796 -0.049 -1.904
C8 16.7 -203.6 -45.1 -0.575 1.351 -0.309
H9 4.8 -4.0 3.9 -0.395 -1.477 1.063
H10 12.1 21.9 -42.6 0.517 -1.415 2.531
H11 14.3 10.3 -21.0 1.542 0.854 -0.636
H12 151.8 -542.5 -189.9 0.152 -1.343 -1.649
H13 -50.4 30.3 124.0 -1.066 1.290 0.522
H14 3.5 109.2 -69.5 -0.507 2.124 -0.883

Bond to hydrogen, length, relaxed length, force on H away from its neighbour:
N1–H9 1.016 1.003 -4.3
N1–H10 1.051 1.003 -46.0
C4–H11 1.065 1.087 22.0
C5–H12 0.789 1.079 594.3
C8–H13 0.967 1.088 130.2
C8–H14 0.965 1.088 129.0

# N[C@H](CC1CC1)[N+](=O)[O-]

Energy above the relaxed shape: 13.5 kcal/mol

atom Fx Fy Fz x y z
N1 -25.2 153.8 -196.1 0.809 -0.728 1.816
C2 6.8 -11.1 38.1 0.626 -1.334 0.500
C3 1.8 6.4 9.6 0.590 -0.400 -0.702
C4 -0.7 -0.3 -0.2 -0.481 0.654 -0.614
C5 -0.8 0.2 -0.7 -0.317 1.913 -1.412
C6 -0.3 0.4 1.0 -0.198 1.958 0.085
N7 0.9 1.0 -0.8 -0.692 -2.151 0.451
O8 -0.6 -0.6 -1.0 -1.544 -1.926 1.292
O9 -0.6 -0.3 -0.6 -0.786 -2.964 -0.454
H10 -10.5 -115.8 139.2 0.792 -1.279 2.513
H11 27.8 -31.1 13.4 0.104 0.055 1.855
H12 -0.7 -0.8 -3.1 1.381 -2.105 0.364
H13 0.4 -1.6 1.6 0.456 -1.003 -1.599
H14 0.0 0.4 -0.4 1.570 0.077 -0.763
H15 0.4 0.0 -0.1 -1.494 0.280 -0.528
H16 0.4 0.0 -0.1 0.589 2.018 -1.989
H17 0.3 -0.2 0.4 -1.196 2.345 -1.864
H18 0.0 0.1 0.1 0.789 2.092 0.503
H19 0.6 -0.3 -0.1 -0.999 2.423 0.640

Bond to hydrogen, length, relaxed length, force on H away from its neighbour:
N1–H10 0.889 1.010 181.2
N1–H11 1.054 1.009 -41.2
C2–H12 1.088 1.088 0.5
C3–H13 1.089 1.089 -0.5
C3–H14 1.092 1.092 0.2
C4–H15 1.083 1.083 -0.4
C5–H16 1.079 1.079 0.4
C5–H17 1.079 1.079 -0.5
C6–H18 1.080 1.080 0.1
C6–H19 1.080 1.080 -0.6

# N#Cc1ccc(CC(=O)NCc2cccs2)cc1

Energy above the relaxed shape: 137.4 kcal/mol

atom Fx Fy Fz x y z
N1 -105.8 51.8 121.5 -2.816 3.048 2.958
C2 106.0 -52.2 -164.9 -2.070 2.682 2.230
C3 46.0 -18.4 60.5 -1.327 2.296 1.006
C4 -100.2 32.0 -168.0 -1.773 2.266 -0.239
C5 107.3 6.0 356.3 -1.030 1.805 -1.555
C6 -3.9 -25.4 37.0 0.259 1.464 -1.183
C7 -24.8 -33.6 -132.2 1.123 0.833 -2.152
C8 -41.7 1.2 60.6 1.424 -0.628 -1.961
O9 87.3 -9.9 5.4 2.427 -1.046 -1.481
N10 -111.2 31.9 -66.4 0.362 -1.446 -1.891
C11 122.5 58.5 116.4 0.280 -2.678 -1.212
C12 7.4 -22.2 -78.8 0.055 -2.307 0.362
C13 101.5 3.5 41.0 0.966 -2.187 1.309
C14 33.6 29.0 121.5 0.434 -1.672 2.497
C15 40.4 3.7 -20.4 -0.939 -1.416 2.558
S16 -112.0 6.6 -35.7 -1.365 -1.769 0.978
C17 81.2 -0.5 -102.0 0.767 1.346 0.234
C18 -33.6 13.9 55.7 0.031 1.813 1.219
H19 64.5 -32.0 48.6 -2.862 2.742 -0.662
H20 -94.9 22.6 -210.0 -1.408 1.914 -2.374
H21 -0.8 -0.7 33.5 0.580 0.827 -3.184
H22 43.9 28.2 19.4 1.960 1.261 -2.616
H23 47.4 -21.8 9.2 -0.586 -0.999 -2.113
H24 -38.5 10.8 -3.7 1.310 -3.177 -1.229
H25 -80.6 -62.7 -46.5 -0.480 -3.271 -1.390
H26 -45.4 1.4 4.0 2.095 -2.344 1.180
H27 -31.4 -16.3 -58.4 1.090 -1.438 3.481
H28 22.0 -18.0 -12.9 -1.633 -0.880 3.243
H29 -87.8 13.6 11.4 1.993 1.061 0.241
H30 1.8 -1.0 -2.3 0.387 1.823 2.243

Bond to hydrogen, length, relaxed length, force on H away from its neighbour:
C4–H19 1.262 1.080 -84.0
C5–H20 0.909 1.082 231.5
C7–H21 1.166 1.091 -29.3
C7–H22 1.048 1.088 38.0
N10–H23 1.071 1.009 -52.9
C11–H24 1.145 1.087 -39.3
C11–H25 0.980 1.088 108.9
C13–H26 1.147 1.079 -45.3
C14–H27 1.206 1.080 -67.9
C15–H28 1.113 1.077 -30.3
C17–H29 1.259 1.082 -88.5
C18–H30 1.084 1.080 -1.6

# CO/C(CC(F)F)=N\CC1CCC1

Energy above the relaxed shape: 6.5 kcal/mol

atom Fx Fy Fz x y z
C1 -4.5 6.8 0.6 -0.743 3.375 -1.221
O2 -4.6 6.2 4.6 -0.807 1.960 -1.102
C3 0.0 -16.9 -0.6 0.234 1.297 -0.566
C4 -4.6 -4.9 9.2 1.509 1.984 -0.213
C5 1.4 15.5 -0.2 1.586 2.156 1.278
F6 0.8 -0.3 5.1 2.757 2.776 1.570
F7 4.5 -3.5 -4.3 0.581 2.979 1.725
N8 -7.1 -3.9 -6.2 0.163 0.053 -0.336
C9 27.8 -40.8 27.0 -1.097 -0.599 -0.690
C10 48.2 15.2 -19.7 -1.118 -2.055 -0.170
C11 -15.3 -7.8 14.8 0.071 -2.980 -0.581
C12 -37.9 11.5 -33.5 0.023 -3.620 0.852
C13 21.1 12.7 27.4 -0.768 -2.354 1.270
H14 2.0 5.5 -9.2 -0.025 3.628 -1.986
H15 -7.7 -8.8 -3.0 -0.439 3.891 -0.300
H16 9.6 0.1 3.1 -1.751 3.679 -1.527
H17 1.9 -0.3 -1.2 2.330 1.343 -0.511
H18 4.4 13.7 -6.7 1.611 2.946 -0.662
H19 0.9 -8.5 3.5 1.514 1.238 1.833
H20 -30.4 25.8 12.3 -1.905 -0.126 -0.222
H21 -2.9 1.8 -22.1 -1.243 -0.592 -1.744
H22 -34.0 -12.6 -10.2 -2.017 -2.525 -0.430
H23 -3.2 -4.8 -6.9 -0.044 -3.634 -1.430
H24 15.1 10.4 -1.3 0.957 -2.398 -0.700
H25 6.7 5.6 1.4 -0.621 -4.512 0.856
H26 23.1 -5.5 17.4 0.959 -3.823 1.287
H27 -10.2 -9.6 -6.5 -0.063 -1.589 1.667
H28 -5.1 -2.3 5.2 -1.581 -2.458 1.974

Bond to hydrogen, length, relaxed length, force on H away from its neighbour:
C1–H14 1.079 1.088 9.1
C1–H15 1.099 1.087 -8.8
C1–H16 1.096 1.085 -9.7
C4–H17 1.083 1.087 1.9
C4–H18 1.067 1.087 15.6
C5–H19 1.075 1.087 9.0
C9–H20 1.047 1.095 40.6
C9–H21 1.064 1.094 22.3
C10–H22 1.047 1.091 37.4
C11–H23 1.078 1.089 8.7
C11–H24 1.067 1.089 18.4
C12–H25 1.100 1.090 -8.5
C12–H26 1.052 1.088 28.8
C13–H27 1.113 1.089 -15.4
C13–H28 1.080 1.089 7.4

# CO[C@H](CO)OP(=O)(O)O

Energy above the relaxed shape: 219.5 kcal/mol

atom Fx Fy Fz x y z
C1 328.5 -194.6 236.9 0.109 -2.087 -1.588
O2 -1.4 -49.1 -74.6 0.179 -1.919 -0.060
C3 -26.0 96.9 36.8 0.486 -0.669 0.160
C4 35.2 -117.7 171.3 0.470 -0.370 1.590
O5 -70.9 -62.8 5.5 0.534 0.904 2.233
O6 -134.5 89.9 -57.2 -0.602 0.076 -0.263
P7 543.5 -171.5 176.0 -0.852 1.752 -0.378
O8 -158.1 -39.9 1.0 0.833 2.283 -0.438
O9 -173.7 89.4 36.1 -1.471 2.076 0.834
O10 -214.9 85.5 -312.8 -1.508 2.058 -1.499
H11 -15.5 50.6 2.5 0.243 -3.272 -1.642
H12 -0.3 26.8 -17.6 1.110 -1.858 -1.894
H13 -291.2 99.1 -170.7 -0.599 -1.918 -2.048
H14 73.0 -14.3 -26.1 1.157 -0.034 -0.331
H15 -65.8 46.0 -38.6 1.530 -1.123 2.156
H16 46.7 24.5 -36.5 -0.466 -0.903 2.120
H17 77.7 68.7 -50.3 1.185 1.292 1.761
H18 49.6 -28.3 114.8 -1.205 1.923 1.660
H19 -1.8 0.8 3.5 -1.032 2.267 -2.309

Bond to hydrogen, length, relaxed length, force on H away from its neighbour:
C1–H11 1.194 1.085 -52.1
C1–H12 1.071 1.092 10.5
C1–H13 0.861 1.088 350.1
C3–H14 1.046 1.095 50.4
C4–H15 1.418 1.090 -89.0
C4–H16 1.200 1.087 -63.4
O5–H17 0.893 0.964 113.1
O9–H18 0.881 0.970 127.5
O10–H19 0.962 0.960 -3.7